Reaction energies (calculated, isolated molecules, 298.15 K, from a machine-learned potential, ±0.03 eV):

reaction: reaction enthalpy (eV); Gibbs energy of reaction (eV)
OB(O)C(Br)COC(F)(F)F + C (methane) -> CCOC(F)(F)F + OB(O)CBr: 0.076; -0.060
OB(O)C(Br)COC(F)(F)F + N (ammonia) -> NC(COC(F)(F)F)B(O)O + Br (hydrogen bromide): 0.126; 0.145
OB(O)C(Br)COC(F)(F)F -> OB(O)C=COC(F)(F)F + Br (hydrogen bromide): 0.557; 0.083
OB(O)C(Br)COC(F)(F)F + ClCl (chlorine) -> OB(O)C(Cl)(Br)COC(F)(F)F + Cl (hydrogen chloride): -1.102; -1.075
OB(O)C(Br)COC(F)(F)F + Cl (hydrogen chloride) -> OB(O)C(Cl)COC(F)(F)F + Br (hydrogen bromide): 0.096; 0.090
OB(O)C(Br)COC(F)(F)F + C (methane) -> CC(Br)B(O)O + COC(F)(F)F: 0.177; 0.053
OB(O)C(Br)COC(F)(F)F + ClCl (chlorine) -> OB(O)C(Br)C(Cl)OC(F)(F)F + Cl (hydrogen chloride): -1.202; -1.172